Computed positions (Å), relaxed molecules. Atoms in the order of the SMILES, hydrogens last

# CN(C)c1c[nH]c2ccccc12

atom x y z
C1 2.851 1.098 -0.550
N2 1.903 0.097 -0.106
C3 2.148 -1.176 -0.772
C4 0.565 0.518 -0.202
C5 0.078 1.654 -0.796
N6 -1.296 1.704 -0.631
C7 -1.707 0.600 0.067
C8 -2.986 0.223 0.480
C9 -3.103 -0.944 1.213
C10 -1.974 -1.717 1.539
C11 -0.709 -1.340 1.125
C12 -0.563 -0.172 0.366
H13 3.861 0.734 -0.371
H14 2.706 2.016 0.015
H15 2.753 1.322 -1.623
H16 3.147 -1.526 -0.520
H17 1.426 -1.918 -0.443
H18 2.071 -1.083 -1.865
H19 0.595 2.443 -1.311
H20 -1.884 2.457 -0.929
H21 -3.853 0.822 0.240
H22 -4.080 -1.265 1.546
H23 -2.100 -2.614 2.128
H24 0.154 -1.930 1.400

Bonds of each atom but hydrogen, with their lengths:
C1: N2 1.448, H13 1.088, H14 1.088, H15 1.101
N2: C1 1.448, C3 1.457, C4 1.406
C3: N2 1.457, H16 1.088, H17 1.086, H18 1.100
C4: N2 1.406, C5 1.371, C12 1.439
C5: C4 1.371, N6 1.385, H19 1.075
N6: C5 1.385, C7 1.369, H20 1.001
C7: N6 1.369, C8 1.396, C12 1.412
C8: C7 1.396, C9 1.383, H21 1.081
C9: C8 1.383, C10 1.407, H22 1.081
C10: C9 1.407, C11 1.383, H23 1.080
C11: C10 1.383, C12 1.401, H24 1.081
C12: C4 1.439, C7 1.412, C11 1.401

Angles: C1–N2–C3 111°, C1–N2–C4 113°, C3–N2–C4 113°, N2–C4–C5 128°, N2–C4–C12 125°, C5–C4–C12 107°, C4–C5–N6 109°, C5–N6–C7 109°, N6–C7–C8 130°, N6–C7–C12 108°, C8–C7–C12 122°, C7–C8–C9 118°, C8–C9–C10 121°, C9–C10–C11 121°, C10–C11–C12 119°, C4–C12–C7 107°, C4–C12–C11 134°, C7–C12–C11 119°

# C/C(=C/N(C)C)C1CC1

atom x y z
C1 0.002 -1.827 1.526
C2 -0.091 -0.579 0.698
C3 0.957 0.253 0.616
N4 0.989 1.418 -0.188
C5 1.113 1.122 -1.610
C6 2.026 2.338 0.241
C7 -1.349 -0.286 -0.027
C8 -1.919 -1.282 -1.011
C9 -2.624 -1.022 0.285
H10 1.002 -1.937 1.940
H11 -0.712 -1.808 2.349
H12 -0.213 -2.719 0.933
H13 1.858 0.039 1.190
H14 1.025 2.047 -2.179
H15 0.319 0.447 -1.918
H16 2.079 0.657 -1.851
H17 3.034 1.913 0.123
H18 1.970 3.250 -0.352
H19 1.878 2.597 1.286
H20 -1.455 0.754 -0.306
H21 -1.401 -2.224 -1.118
H22 -2.354 -0.896 -1.920
H23 -2.592 -1.799 1.033
H24 -3.543 -0.456 0.260

Bonds of each atom but hydrogen, with their lengths:
C1: C2 1.501, H10 1.088, H11 1.090, H12 1.092
C2: C1 1.501, C3 1.341, C7 1.481
C3: C2 1.341, N4 1.416, H13 1.090
N4: C3 1.416, C5 1.458, C6 1.451
C5: N4 1.458, H14 1.090, H15 1.087, H16 1.099
C6: N4 1.451, H17 1.100, H18 1.089, H19 1.087
C7: C2 1.481, C8 1.512, C9 1.505, H20 1.082
C8: C7 1.512, C9 1.498, H21 1.080, H22 1.079
C9: C7 1.505, C8 1.498, H23 1.079, H24 1.080

Angles: C1–C2–C3 120°, C1–C2–C7 119°, C3–C2–C7 121°, C2–C3–N4 124°, C3–N4–C5 113°, C3–N4–C6 112°, C5–N4–C6 111°, C2–C7–C8 121°, C2–C7–C9 121°, C8–C7–C9 60°, C7–C8–C9 60°, C7–C9–C8 60°

C2=C3 Z: C7 and N4 on the same side

# CC(=O)C/C=C(\CC(C)=O)C1CC1

atom x y z
C1 2.397 -0.245 -1.946
C2 0.994 -0.754 -2.130
O3 0.254 -0.302 -2.979
C4 0.513 -1.824 -1.163
C5 0.538 -1.334 0.265
C6 -0.239 -0.349 0.729
C7 -1.211 0.382 -0.151
C8 -0.633 1.663 -0.739
C9 -1.472 2.337 -1.788
O10 0.443 2.098 -0.391
C11 -0.169 0.136 2.130
C12 -1.176 -0.365 3.136
C13 0.278 -0.741 3.257
H14 2.398 0.430 -1.088
H15 2.708 0.304 -2.829
H16 3.086 -1.061 -1.734
H17 1.165 -2.692 -1.261
H18 -0.489 -2.117 -1.474
H19 1.258 -1.785 0.936
H20 -1.558 -0.229 -0.985
H21 -2.099 0.667 0.422
H22 -1.422 1.731 -2.693
H23 -1.087 3.331 -1.993
H24 -2.516 2.388 -1.479
H25 0.084 1.187 2.212
H26 -1.586 0.336 3.845
H27 -1.853 -1.139 2.806
H28 0.540 -1.763 3.031
H29 0.854 -0.288 4.050

Bonds of each atom but hydrogen, with their lengths:
C1: C2 1.504, H14 1.092, H15 1.085, H16 1.089
C2: C1 1.504, O3 1.214, C4 1.520
O3: C2 1.214
C4: C2 1.520, C5 1.510, H17 1.090, H18 1.089
C5: C4 1.510, C6 1.338, H19 1.083
C6: C5 1.338, C7 1.501, C11 1.484
C7: C6 1.501, C8 1.523, H20 1.091, H21 1.095
C8: C7 1.523, C9 1.503, O10 1.212
C9: C8 1.503, H22 1.090, H23 1.085, H24 1.090
O10: C8 1.212
C11: C6 1.484, C12 1.509, C13 1.496, H25 1.084
C12: C11 1.509, C13 1.507, H26 1.078, H27 1.080
C13: C11 1.496, C12 1.507, H28 1.079, H29 1.080

Angles: C1–C2–O3 122°, C1–C2–C4 117°, O3–C2–C4 121°, C2–C4–C5 112°, C4–C5–C6 124°, C5–C6–C7 122°, C5–C6–C11 123°, C7–C6–C11 115°, C6–C7–C8 113°, C7–C8–C9 116°, C7–C8–O10 122°, C9–C8–O10 122°, C6–C11–C12 119°, C6–C11–C13 122°, C12–C11–C13 60°, C11–C12–C13 59°, C11–C13–C12 60°

C5=C6 E: C4 and C11 on opposite sides

# OCC1=C[C@H]2C=CC[C@@H]1C2

atom x y z
O1 -0.311 2.630 -1.957
C2 0.412 2.229 -0.795
C3 0.351 0.758 -0.577
C4 1.383 -0.092 -0.497
C5 0.871 -1.478 -0.136
C6 0.733 -1.541 1.372
C7 -0.235 -0.844 1.976
C8 -1.220 0.005 1.214
C9 -0.941 0.008 -0.301
C10 -0.546 -1.411 -0.726
H11 0.036 2.126 -2.696
H12 -0.061 2.761 0.030
H13 1.454 2.556 -0.852
H14 2.430 0.176 -0.558
H15 1.478 -2.294 -0.521
H16 1.436 -2.128 1.950
H17 -0.327 -0.868 3.055
H18 -1.201 1.027 1.607
H19 -2.231 -0.368 1.396
H20 -1.790 0.417 -0.847
H21 -0.515 -1.488 -1.812
H22 -1.203 -2.181 -0.322

Bonds of each atom but hydrogen, with their lengths:
O1: C2 1.426, H11 0.959
C2: O1 1.426, C3 1.488, H12 1.090, H13 1.094
C3: C2 1.488, C4 1.339, C9 1.519
C4: C3 1.339, C5 1.521, H14 1.082
C5: C4 1.521, C6 1.516, C10 1.536, H15 1.087
C6: C5 1.516, C7 1.337, H16 1.083
C7: C6 1.337, C8 1.507, H17 1.083
C8: C7 1.507, C9 1.540, H18 1.095, H19 1.093
C9: C3 1.519, C8 1.540, C10 1.533, H20 1.089
C10: C5 1.536, C9 1.533, H21 1.089, H22 1.090

Angles: O1–C2–C3 112°, C2–C3–C4 127°, C2–C3–C9 123°, C4–C3–C9 109°, C3–C4–C5 109°, C4–C5–C6 108°, C4–C5–C10 100°, C6–C5–C10 107°, C5–C6–C7 120°, C6–C7–C8 123°, C7–C8–C9 112°, C3–C9–C8 109°, C3–C9–C10 101°, C8–C9–C10 109°, C5–C10–C9 100°